Conformers (computed, gas phase, atoms numbered as in the SMILES, hydrogens last, machine-learned potential, ±0.1 kcal/mol)

FC(F)[C@H]1CCC[C@H]2CC[C@H]21

conformer	shape	relative energy (kcal/mol)
1	F1-C2-C4-C5 177°	0.00
2	F1-C2-C4-C5 161°	5.27
3	F1-C2-C4-C5 -73°	6.41

FC(F)[C@H]1CCC[C@H]2CC[C@@H]21

conformer	shape	relative energy (kcal/mol)
1	F1-C2-C4-C5 -64°; C2 on C4 equatorial; C9 on C8 equatorial; C10 on C11 equatorial	0.00
2	F1-C2-C4-C5 63°	3.85

FC(F)[C@H]1CCC[C@@H]2CC[C@H]21

conformer	shape	relative energy (kcal/mol)
1	F1-C2-C4-C5 59°; C2 on C4 axial; C9 on C8 equatorial; C10 on C11 equatorial	0.00
2	F1-C2-C4-C5 -54°; C2 on C4 axial; C9 on C8 equatorial; C10 on C11 equatorial	0.80
3	F1-C2-C4-C5 59°	2.84

CC(=O)CCSC(=O)C[C@H]1CO1

conformer	shape	relative energy (kcal/mol)
1	C1-C2-C4-C5 -164°; C2-C4-C5-S6 68°; C4-C5-S6-C7 79°; C5-S6-C7-O8 0°; S6-C7-C9-C10 131°	0.00
2	C1-C2-C4-C5 -167°; C2-C4-C5-S6 69°; C4-C5-S6-C7 81°; C5-S6-C7-O8 -1°; S6-C7-C9-C10 -111°	0.24
3	C1-C2-C4-C5 -172°; C2-C4-C5-S6 -176°; C4-C5-S6-C7 -76°; C5-S6-C7-O8 -3°; S6-C7-C9-C10 -112°	0.79
4	C1-C2-C4-C5 174°; C2-C4-C5-S6 177°; C4-C5-S6-C7 77°; C5-S6-C7-O8 -1°; S6-C7-C9-C10 178°	1.07
5	C1-C2-C4-C5 -94°; C2-C4-C5-S6 174°; C4-C5-S6-C7 -78°; C5-S6-C7-O8 -2°; S6-C7-C9-C10 -110°	1.67

CCO[C@@]1([N+](=O)[O-])CN[C@@H](O)NC1

conformer	shape	relative energy (kcal/mol)
1	C1-C2-O3-C4 -174°; C2-O3-C4-N5 64°; O3-C4-N5-O6 -122°; N9-C10-O11-H23 170°; O3 on C4 equatorial; N5 on C4 axial; O11 on C10 axial	0.00
2	C1-C2-O3-C4 180°; C2-O3-C4-N5 -79°; O3-C4-N5-O6 73°; N9-C10-O11-H23 169°; O3 on C4 equatorial; N5 on C4 axial; O11 on C10 axial	0.33
3	C1-C2-O3-C4 -164°; C2-O3-C4-N5 75°; O3-C4-N5-O6 -179°; N9-C10-O11-H23 -45°; O3 on C4 axial; N5 on C4 equatorial; O11 on C10 equatorial	1.36
4	C1-C2-O3-C4 -169°; C2-O3-C4-N5 70°; O3-C4-N5-O6 20°; N9-C10-O11-H23 167°; O3 on C4 equatorial; N5 on C4 axial; O11 on C10 axial	1.97

O=C1OCC[C@H]1c1ccccc1

conformer	shape	relative energy (kcal/mol)
1	C5-C6-C7-C8 81°	0.00
2	C5-C6-C7-C8 -80°	0.30
3	C5-C6-C7-C8 8°	0.66